Calculated reaction enthalpies from bond strengths (isolated molecules, 298.15 K, bond dissociation enthalpies in kJ/mol, from a machine-learned potential, ±2 kJ/mol):

NCS(=O)(=O)NCS + N -> NN + CS(=O)(=O)NCS: ΔH 115.4 kJ/mol
  broken: N-C in NCS(=O)(=O)NCS 375.9, N-H in N 448.6
  formed: N-N in NN 273.5, C-H in CS(=O)(=O)NCS 435.6

O=C(C1CC1)C(F)(F)F + [H][H] -> O=C(C(F)F)C1CC1 + F: ΔH -37.8 kJ/mol
  broken: C-F in O=C(C1CC1)C(F)(F)F 492.6, H-H in [H][H] 435.4
  formed: C-H in O=C(C(F)F)C1CC1 395.5, F-H in F 570.3